**Geometry and vibrations (computed, gas phase, Å, at the energy minimum)**

C#C[C@@H]1CC[C@@H]1c1ccc(F)cc1, C12H11F

24
C#C[C@@H]1CC[C@@H]1c1ccc(F)cc1
C 1.301 1.924 1.879
C 1.542 1.424 0.807
C 1.803 0.831 -0.495
C 1.573 1.827 -1.665
C 0.134 1.291 -1.796
C 0.592 0.014 -1.062
C -0.335 -0.703 -0.131
C -1.716 -0.577 -0.255
C -2.580 -1.269 0.589
C -2.037 -2.084 1.562
F -2.862 -2.753 2.387
C -0.670 -2.232 1.722
C 0.174 -1.536 0.867
H 1.090 2.358 2.824
H 2.760 0.313 -0.482
H 1.707 2.881 -1.439
H 2.184 1.553 -2.523
H -0.284 1.182 -2.794
H -0.551 1.866 -1.173
H 0.999 -0.689 -1.793
H -2.129 0.068 -1.018
H -3.653 -1.180 0.501
H -0.288 -2.875 2.500
H 1.245 -1.634 0.987

Frequencies (harmonic, cm-1): 28, 59, 110, 128, 155, 216, 263, 335, 354, 410, 421, 464, 496, 519, 600, 640, 642, 649, 657, 722, 750, 811, 828, 833, 847, 908, 926, 949, 954, 974, 1003, 1034, 1041, 1085, 1109, 1116, 1177, 1196, 1236, 1247, 1252, 1264, 1271, 1274, 1317, 1325, 1352, 1373, 1440, 1486, 1505, 1555, 1642, 1661, 2169, 3042, 3069, 3076, 3088, 3129, 3147, 3181, 3187, 3215, 3215, 3463
Zero-point energy: 120.9 kcal/mol
Entropy at 298.15 K (vibrations below 60 cm^-1 counted as 60): 439.0 J/(mol K)
Rotational constants (GHz): 1.729, 0.475, 0.425

C#C[C@@H]1CC[C@H]1c1ccc(F)cc1, C12H11F

24
C#C[C@@H]1CC[C@H]1c1ccc(F)cc1
C 2.637 2.752 0.477
C 2.235 1.614 0.516
C 1.749 0.247 0.521
C 2.675 -0.890 0.020
C 1.433 -1.565 -0.597
C 0.730 -0.189 -0.569
C -0.734 -0.097 -0.266
C -1.240 0.978 0.466
C -2.599 1.082 0.740
C -3.444 0.096 0.267
F -4.760 0.187 0.530
C -2.982 -0.985 -0.460
C -1.619 -1.073 -0.721
H 2.991 3.752 0.447
H 1.348 -0.007 1.504
H 3.240 -1.434 0.771
H 3.351 -0.517 -0.747
H 1.548 -2.057 -1.560
H 0.962 -2.251 0.107
H 0.964 0.354 -1.487
H -0.565 1.743 0.828
H -3.002 1.907 1.308
H -3.678 -1.734 -0.807
H -1.242 -1.915 -1.285

Frequencies (harmonic, cm-1): 23, 68, 87, 141, 160, 205, 270, 334, 350, 421, 429, 456, 505, 526, 555, 588, 643, 645, 647, 712, 753, 806, 832, 835, 849, 922, 943, 957, 967, 980, 1014, 1035, 1070, 1093, 1110, 1118, 1178, 1219, 1230, 1244, 1248, 1263, 1266, 1269, 1313, 1326, 1348, 1390, 1439, 1490, 1509, 1555, 1640, 1660, 2168, 3043, 3061, 3066, 3079, 3127, 3144, 3180, 3180, 3214, 3214, 3463
Zero-point energy: 120.9 kcal/mol
Entropy at 298.15 K (vibrations below 60 cm^-1 counted as 60): 440.5 J/(mol K)
Rotational constants (GHz): 1.705, 0.439, 0.361

C#C[C@@H]1CC[C@@H]1c1cccs1, C10H10S

21
C#C[C@@H]1CC[C@@H]1c1cccs1
C 2.395 -1.394 -0.213
C 1.278 -1.366 -0.667
C -0.065 -1.291 -1.217
C -0.127 -0.496 -2.550
C -0.469 0.771 -1.740
C -0.933 -0.140 -0.585
C -0.709 0.273 0.823
C 0.200 1.165 1.323
C 0.173 1.253 2.742
C -0.755 0.421 3.299
S -1.598 -0.463 2.101
H 3.375 -1.432 0.194
H -0.527 -2.276 -1.213
H -0.969 -0.830 -3.154
H 0.778 -0.487 -3.151
H -1.198 1.466 -2.147
H 0.436 1.310 -1.469
H -1.979 -0.410 -0.738
H 0.871 1.734 0.699
H 0.811 1.903 3.320
H -0.989 0.287 4.341

Frequencies (harmonic, cm-1): 14, 72, 101, 155, 183, 238, 309, 335, 441, 500, 520, 572, 633, 637, 648, 674, 706, 743, 761, 812, 838, 861, 883, 911, 913, 945, 988, 1036, 1052, 1085, 1097, 1103, 1162, 1201, 1239, 1246, 1267, 1274, 1275, 1351, 1381, 1401, 1484, 1486, 1504, 1581, 2170, 3061, 3075, 3080, 3093, 3135, 3148, 3214, 3228, 3255, 3464
Zero-point energy: 105.1 kcal/mol
Entropy at 298.15 K (vibrations below 60 cm^-1 counted as 60): 417.0 J/(mol K)
Rotational constants (GHz): 1.749, 0.703, 0.637

C#CC[C@@H]1CC[C@@H]1B(O)O, C7H11BO2

21
C#CC[C@@H]1CC[C@@H]1B(O)O
C -3.270 -0.551 0.495
C -2.270 -0.811 -0.128
C -1.017 -1.065 -0.838
C -0.187 0.202 -0.992
C 1.254 0.078 -1.519
C 1.645 1.246 -0.590
C 0.387 0.934 0.263
B 0.650 0.033 1.533
O -0.345 -0.548 2.265
O 1.933 -0.174 1.948
H -4.169 -0.342 1.022
H -0.449 -1.821 -0.292
H -1.240 -1.482 -1.822
H -0.743 0.920 -1.597
H 1.419 0.184 -2.589
H 1.708 -0.854 -1.175
H 2.606 1.186 -0.089
H 1.555 2.203 -1.100
H -0.200 1.802 0.574
H -1.223 -0.420 1.893
H 1.956 -0.721 2.737

Frequencies (harmonic, cm-1): 55, 88, 106, 143, 168, 237, 301, 355, 366, 440, 457, 486, 591, 632, 645, 655, 659, 680, 759, 785, 896, 913, 945, 952, 989, 1024, 1031, 1054, 1073, 1088, 1141, 1178, 1212, 1242, 1263, 1268, 1276, 1292, 1321, 1387, 1411, 1419, 1479, 1489, 1509, 2166, 3037, 3041, 3050, 3058, 3070, 3083, 3116, 3139, 3459, 3794, 3846
Zero-point energy: 109.1 kcal/mol
Entropy at 298.15 K (vibrations below 60 cm^-1 counted as 60): 414.2 J/(mol K)
Rotational constants (GHz): 1.748, 1.162, 0.799

C#CC[C@@H]1CC[C@H]1B(O)O, C7H11BO2

21
C#CC[C@@H]1CC[C@H]1B(O)O
C -1.030 1.226 -2.904
C -0.376 0.355 -2.384
C 0.414 -0.685 -1.725
C 0.777 -0.330 -0.290
C 1.450 -1.426 0.560
C 0.600 -0.967 1.763
C -0.359 -0.255 0.774
B -0.983 1.139 1.154
O -1.104 1.462 2.474
O -1.398 2.053 0.231
H -1.600 1.984 -3.383
H -0.155 -1.617 -1.729
H 1.322 -0.860 -2.306
H 1.372 0.587 -0.279
H 2.534 -1.403 0.654
H 1.143 -2.416 0.217
H 1.129 -0.246 2.385
H 0.178 -1.737 2.403
H -1.152 -0.949 0.474
H -1.497 2.330 2.585
H -1.265 1.755 -0.675

Frequencies (harmonic, cm-1): 46, 60, 119, 149, 160, 209, 269, 342, 376, 398, 457, 492, 573, 616, 636, 653, 659, 679, 751, 819, 884, 922, 943, 951, 976, 1023, 1039, 1078, 1098, 1108, 1121, 1181, 1222, 1247, 1254, 1265, 1281, 1297, 1330, 1384, 1414, 1423, 1478, 1489, 1511, 2166, 3012, 3034, 3045, 3051, 3072, 3080, 3111, 3132, 3456, 3770, 3850
Zero-point energy: 108.9 kcal/mol
Entropy at 298.15 K (vibrations below 60 cm^-1 counted as 60): 420.0 J/(mol K)
Rotational constants (GHz): 1.559, 1.197, 0.706